## Calculated binding of pairs of molecules (gas phase, best geometry found, against the relaxed molecules far apart, ±0.4 kJ/mol)

pair: interaction energy (kJ/mol), closest contact
NC=O with S=C=S: -10, O···S 3.10 Å

9
NC=O and S=C=S, interaction energy -10 kJ/mol
N 1.3509 -2.0152 -0.4761
C 0.4548 -1.0893 -0.0674
O -0.4015 -1.2843 0.7674
H 1.3263 -2.9325 -0.0697
H 2.0425 -1.7957 -1.1656
H 0.5771 -0.1205 -0.5740
S -1.5558 1.5937 0.9227
C -1.7845 3.0788 0.5324
S -2.0098 4.5651 0.1303